**Conformers, calculated (gas phase, atoms numbered as in the SMILES, hydrogens last, ±0.004 eV)**

O[C@H]1CCC[C@H]1C(F)F:

conformer	shape	energy above the lowest (eV)
1	H10-O1-C2-C3 65°; C5-C6-C7-F8 -178°	0.000
2	H10-O1-C2-C3 -164°; C5-C6-C7-F8 -179°	0.052
3	H10-O1-C2-C3 -61°; C5-C6-C7-F8 -69°	0.060
4	H10-O1-C2-C3 59°; C5-C6-C7-F8 -70°	0.088
5	H10-O1-C2-C3 -172°; C5-C6-C7-F8 -166°	0.123

O[C@H]1CCC[C@@H]1C(F)F:

conformer	shape	energy above the lowest (eV)
1	H10-O1-C2-C3 -176°; C5-C6-C7-F8 67°	0.000
2	H10-O1-C2-C3 70°; C5-C6-C7-F8 63°	0.014
3	H10-O1-C2-C3 67°; C5-C6-C7-F8 60°	0.041
4	H10-O1-C2-C3 -180°; C5-C6-C7-F8 -177°	0.064
5	H10-O1-C2-C3 -67°; C5-C6-C7-F8 55°	0.114

O[C@H]1CCC[C@H]1C[C@H]1CC[C@H]([C@@H](F)C2CCCCCC2)N1:

conformer	shape	energy above the lowest (eV)
1	H22-O1-C2-C3 169°; C5-C6-C7-C8 177°; C6-C7-C8-C9 156°; C10-C11-C12-F13 62°; C11-C12-C14-C15 82°; hydrogen bond O1-H···N21 1.94 Å	0.000
2	H22-O1-C2-C3 167°; C5-C6-C7-C8 -177°; C6-C7-C8-C9 156°; C10-C11-C12-F13 167°; C11-C12-C14-C15 154°; hydrogen bond O1-H···N21 1.99 Å	0.065
3	H22-O1-C2-C3 60°; C5-C6-C7-C8 178°; C6-C7-C8-C9 60°; C10-C11-C12-F13 52°; C11-C12-C14-C15 -70°	0.094
4	H22-O1-C2-C3 -179°; C5-C6-C7-C8 -79°; C6-C7-C8-C9 70°; C10-C11-C12-F13 -57°; C11-C12-C14-C15 56°	0.141
5	H22-O1-C2-C3 -179°; C5-C6-C7-C8 -62°; C6-C7-C8-C9 -177°; C10-C11-C12-F13 64°; C11-C12-C14-C15 -48°	0.150

O[C@H]1CCC[C@H]1C[C@@H]1CC[C@H]([C@H](F)C2CCCCCC2)N1:

conformer	shape	energy above the lowest (eV)
1	H22-O1-C2-C3 174°; C5-C6-C7-C8 179°; C6-C7-C8-C9 44°; C10-C11-C12-F13 -46°; C11-C12-C14-C15 -63°; hydrogen bond O1-H···N21 1.93 Å	0.000
2	H22-O1-C2-C3 -70°; C5-C6-C7-C8 40°; C6-C7-C8-C9 169°; C10-C11-C12-F13 -164°; C11-C12-C14-C15 -58°; hydrogen bond O1-H···N21 1.85 Å	0.139
3	H22-O1-C2-C3 58°; C5-C6-C7-C8 -72°; C6-C7-C8-C9 -175°; C10-C11-C12-F13 -177°; C11-C12-C14-C15 -167°	0.169
4	H22-O1-C2-C3 60°; C5-C6-C7-C8 -77°; C6-C7-C8-C9 -177°; C10-C11-C12-F13 -72°; C11-C12-C14-C15 55°	0.208
5	H22-O1-C2-C3 170°; C5-C6-C7-C8 -166°; C6-C7-C8-C9 171°; C10-C11-C12-F13 -56°; C11-C12-C14-C15 -55°	0.234